**Computed electron affinities of radicals (isolated molecules, 298.15 K, from a machine-learned potential, ±0.5 kcal/mol)**

| radical | anion | electron affinity (kcal/mol) |
| --- | --- | --- |
| N#C[C]1CNC(=O)C1 | N#C[C-]1CNC(=O)C1 | 39.7 |
| N#C[C]1CC(=O)N(c2ccccc2)C1 | N#C[C-]1CC(=O)N(c2ccccc2)C1 | 44.2 |
| N#CC1[CH]C(=O)NC1 | N#CC1[CH-]C(=O)NC1 | 50.5 |
| N#CN1C[C](C(N)=O)CC1=O | N#CN1C[C-](C(N)=O)CC1=O | 54.2 |
| N#C[C]1CC(=O)N([N+](=O)[O-])C1 | N#C[C-]1CC(=O)N([N+](=O)[O-])C1 | 54.5 |
| N#CN1CC(C2CC2)[CH]C1=O | N#CN1CC(C2CC2)[CH-]C1=O | 56.1 |
| N#CC1[CH]C(=O)N(c2ccccc2)C1 | N#CC1[CH-]C(=O)N(c2ccccc2)C1 | 56.8 |
| N#CN1C[C](C=O)CC1=O | N#CN1C[C-](C=O)CC1=O | 61.0 |
| N#CN1CC(C=O)[CH]C1=O | N#CN1CC(C=O)[CH-]C1=O | 65.8 |
| N#CN1CC(C(N)=O)[CH]C1=O | N#CN1CC(C(N)=O)[CH-]C1=O | 66.3 |
| N#CN1CC(C(F)(F)F)[CH]C1=O | N#CN1CC(C(F)(F)F)[CH-]C1=O | 66.3 |
| N#CC1[CH]C(=O)N([N+](=O)[O-])C1 | N#CC1[CH-]C(=O)N([N+](=O)[O-])C1 | 72.0 |
| N#CC1C[N]C(=O)C1 | N#CC1C[N-]C(=O)C1 | 74.4 |
| N#CN1CC(C([NH])=O)CC1=O | N#CN1CC(C([NH-])=O)CC1=O | 87.3 |